Conformers, calculated (isolated molecules, atoms numbered as in the SMILES, hydrogens last, from a machine-learned potential, ±0.4 kJ/mol):

**COc1ccc(CSC(=O)CCC#N)cc1**

conformer: shape | energy above the lowest (kJ/mol)
1: C1-O2-C3-C4 -179°; C5-C6-C7-S8 101°; C6-C7-S8-C9 -83°; C7-S8-C9-O10 -5°; S8-C9-C11-C12 154° | 0.00
2: C1-O2-C3-C4 0°; C5-C6-C7-S8 -96°; C6-C7-S8-C9 -179°; C7-S8-C9-O10 -2°; S8-C9-C11-C12 168° | 1.23
3: C1-O2-C3-C4 0°; C5-C6-C7-S8 90°; C6-C7-S8-C9 -176°; C7-S8-C9-O10 2°; S8-C9-C11-C12 -149° | 2.50
4: C1-O2-C3-C4 -180°; C5-C6-C7-S8 81°; C6-C7-S8-C9 180°; C7-S8-C9-O10 1°; S8-C9-C11-C12 -151° | 2.83

**C=Cc1ncnc(S(=O)(=O)Nc2nnno2)c1C(=O)CCl**

1: C1-C2-C3-N4 0°; N6-C7-S8-O9 -153°; C7-S8-N11-C12 -55°; S8-N11-C12-N13 165°; C7-C17-C18-O19 86° | 0.00
2: C1-C2-C3-N4 7°; N6-C7-S8-O9 64°; C7-S8-N11-C12 -56°; S8-N11-C12-N13 164°; C7-C17-C18-O19 90° | 3.89
3: C1-C2-C3-N4 -1°; N6-C7-S8-O9 150°; C7-S8-N11-C12 73°; S8-N11-C12-N13 -148°; C7-C17-C18-O19 -73°; hydrogen bond N11-H···O19 2.22 Å | 4.59
4: C1-C2-C3-N4 -143°; N6-C7-S8-O9 -148°; C7-S8-N11-C12 -56°; S8-N11-C12-N13 163°; C7-C17-C18-O19 79° | 4.75
5: C1-C2-C3-N4 141°; N6-C7-S8-O9 10°; C7-S8-N11-C12 72°; S8-N11-C12-N13 -147°; C7-C17-C18-O19 -70°; hydrogen bond N11-H···O19 2.12 Å | 7.26

**CN(C)c1cc(S(C)(=O)=O)cc2c1CS2**

1: C1-N2-C4-C5 11°; C5-C6-S7-C8 92° | 0.00
2: C1-N2-C4-C5 -149°; C5-C6-S7-C8 94° | 0.27

**C=C(/C=C/C#CC)[Si](C)(C)C**

1: C1-C2-C3-C4 180°; C1-C2-Si8-C9 119° | 0.00
2: C1-C2-C3-C4 41°; C1-C2-Si8-C9 120° | 7.82
3: C1-C2-C3-C4 41°; C1-C2-Si8-C9 -120° | 7.85